A distorted molecule: calculated positions (Å) and forces (eV/Å, ±0.009); atoms in the order of the SMILES, hydrogens last

**N[C@H](Br)C(=O)NCF**

Energy above the relaxed shape: 1.694 eV

14
positions, forces
N -1.781 0.538 1.422 3.272 -6.329 -0.083
C -0.899 0.347 0.314 -1.763 6.713 0.010
Br -1.806 0.151 -1.446 -0.598 -0.223 -0.794
C -0.122 -0.842 0.374 2.842 -1.771 0.915
O -0.482 -1.771 1.094 1.050 0.803 -1.620
N 1.147 -0.781 -0.347 -4.757 -2.780 4.582
C 1.648 0.210 -1.017 3.788 3.034 -3.151
F 2.354 1.288 -0.351 -0.856 -0.424 0.796
H -2.101 -0.470 1.596 0.055 2.183 0.353
H -2.481 1.170 1.428 -2.424 2.466 -0.687
H -0.381 1.398 0.105 -0.474 -2.646 0.566
H 1.604 -1.614 -0.246 1.662 -2.234 0.406
H 0.821 0.667 -1.503 0.098 1.015 -1.182
H 2.562 -0.139 -1.601 -1.894 0.192 -0.108